**Conformers, computed (isolated molecules, atoms numbered as in the SMILES, hydrogens last, machine-learned potential, ±0.004 eV)**

N#CC(=O)/C=C\[C@@H](O)F:

conformer  shape                                                                                  ΔE (eV)
1          C2-C3-C5-C6 -159°; C5-C6-C7-O8 -61°; C6-C7-O8-H13 57°; hydrogen bond O8-H···O4 1.87 Å  0.000
2          C2-C3-C5-C6 -179°; C5-C6-C7-O8 129°; C6-C7-O8-H13 -169°                                0.008
3          C2-C3-C5-C6 -172°; C5-C6-C7-O8 149°; C6-C7-O8-H13 -170°                                0.009
4          C2-C3-C5-C6 22°; C5-C6-C7-O8 57°; C6-C7-O8-H13 -164°                                   0.020
5          C2-C3-C5-C6 -16°; C5-C6-C7-O8 177°; C6-C7-O8-H13 -172°                                 0.050

C=CC[C@@H]1CC[C@H]([N+](=O)[O-])C1=O:

conformer  shape                                                  ΔE (eV)
1          C1-C2-C3-C4 118°; C2-C3-C4-C5 -66°; C6-C7-N8-O9 109°   0.000
2          C1-C2-C3-C4 -117°; C2-C3-C4-C5 54°; C6-C7-N8-O9 133°   0.007
3          C1-C2-C3-C4 -120°; C2-C3-C4-C5 57°; C6-C7-N8-O9 -62°   0.011
4          C1-C2-C3-C4 -116°; C2-C3-C4-C5 -64°; C6-C7-N8-O9 110°  0.019
5          C1-C2-C3-C4 -7°; C2-C3-C4-C5 -72°; C6-C7-N8-O9 -70°    0.030

CC(=O)N[C@@H]1[C@@H](C(F)F)c2ccccc2C[C@H]1NN:

conformer  shape                                                                                               ΔE (eV)
1          C1-C2-N4-C5 -172°; C2-N4-C5-C6 -66°; C5-C6-C7-F8 68°; C16-C17-N18-N19 -155°; C17-N18-N19-H35 87°    0.000
2          C1-C2-N4-C5 -179°; C2-N4-C5-C6 -166°; C5-C6-C7-F8 -61°; C16-C17-N18-N19 71°; C17-N18-N19-H35 -149°  0.010
3          C1-C2-N4-C5 -169°; C2-N4-C5-C6 61°; C5-C6-C7-F8 61°; C16-C17-N18-N19 -71°; C17-N18-N19-H35 -86°     0.066
4          C1-C2-N4-C5 -171°; C2-N4-C5-C6 62°; C5-C6-C7-F8 -49°; C16-C17-N18-N19 -75°; C17-N18-N19-H35 86°     0.081
5          C1-C2-N4-C5 -14°; C2-N4-C5-C6 -92°; C5-C6-C7-F8 -43°; C16-C17-N18-N19 -164°; C17-N18-N19-H35 31°    0.117

CC(=O)N[C@@H]1[C@@H](NN)Cc2ccccc2[C@@H]1C(F)F:

conformer  shape                                                                                                                             ΔE (eV)
1          C1-C2-N4-C5 -178°; C2-N4-C5-C6 -108°; C5-C6-N7-N8 53°; C6-N7-N8-H27 -38°; C15-C16-C17-F18 -173°; hydrogen bond N8-H···O3 2.12 Å   0.000
2          C1-C2-N4-C5 172°; C2-N4-C5-C6 -170°; C5-C6-N7-N8 -172°; C6-N7-N8-H27 -33°; C15-C16-C17-F18 62°                                    0.015
3          C1-C2-N4-C5 -175°; C2-N4-C5-C6 -67°; C5-C6-N7-N8 -170°; C6-N7-N8-H27 -157°; C15-C16-C17-F18 -62°; hydrogen bond N7-H···O3 2.25 Å  0.028
4          C1-C2-N4-C5 -176°; C2-N4-C5-C6 -68°; C5-C6-N7-N8 55°; C6-N7-N8-H27 146°; C15-C16-C17-F18 -63°                                     0.032
5          C1-C2-N4-C5 173°; C2-N4-C5-C6 -69°; C5-C6-N7-N8 -172°; C6-N7-N8-H27 -84°; C15-C16-C17-F18 64°                                     0.063

CC(=O)N[C@@H]1[C@H](NN)Cc2ccccc2[C@H]1C(F)F:

conformer  shape                                                                                            ΔE (eV)
1          C1-C2-N4-C5 177°; C2-N4-C5-C6 -161°; C5-C6-N7-N8 175°; C6-N7-N8-H27 -155°; C15-C16-C17-F18 -58°  0.000
2          C1-C2-N4-C5 175°; C2-N4-C5-C6 -91°; C5-C6-N7-N8 163°; C6-N7-N8-H27 -89°; C15-C16-C17-F18 175°    0.086
3          C1-C2-N4-C5 175°; C2-N4-C5-C6 -163°; C5-C6-N7-N8 62°; C6-N7-N8-H27 -111°; C15-C16-C17-F18 -58°   0.128
4          C1-C2-N4-C5 171°; C2-N4-C5-C6 -92°; C5-C6-N7-N8 163°; C6-N7-N8-H27 -33°; C15-C16-C17-F18 63°     0.151
5          C1-C2-N4-C5 169°; C2-N4-C5-C6 -168°; C5-C6-N7-N8 -78°; C6-N7-N8-H27 149°; C15-C16-C17-F18 175°   0.183

CC(=O)N[C@H]1[C@@H](C(F)F)c2ccccc2C[C@H]1NN:

conformer  shape                                                                                              ΔE (eV)
1          C1-C2-N4-C5 -177°; C2-N4-C5-C6 75°; C5-C6-C7-F8 -161°; C16-C17-N18-N19 -166°; C17-N18-N19-H35 90°  0.000
2          C1-C2-N4-C5 -176°; C2-N4-C5-C6 148°; C5-C6-C7-F8 -47°; C16-C17-N18-N19 -69°; C17-N18-N19-H35 -84°  0.015
3          C1-C2-N4-C5 -178°; C2-N4-C5-C6 149°; C5-C6-C7-F8 -47°; C16-C17-N18-N19 -70°; C17-N18-N19-H35 -84°  0.016
4          C1-C2-N4-C5 -176°; C2-N4-C5-C6 65°; C5-C6-C7-F8 63°; C16-C17-N18-N19 -67°; C17-N18-N19-H35 88°     0.117
5          C1-C2-N4-C5 -172°; C2-N4-C5-C6 71°; C5-C6-C7-F8 54°; C16-C17-N18-N19 -66°; C17-N18-N19-H35 -82°    0.155